## Bond strengths (computed, gas phase, 298.15 K, some bonds left out, machine-learned potential, ±0.02 eV)

### C=CC(CN)CC(N)=O

bond: radicals formed; bond dissociation enthalpy (eV)
C-C: C=C[CH]CC(N)=O + [CH2]N; 2.992
C-C: C=C[CH]CN + [CH2]C(N)=O; 3.223
C-H: C=C[C](CN)CC(N)=O + [H]; 3.578
C-N: [CH2]C(C=C)CC(N)=O + [NH2]; 3.820
C-C: [CH2]C(C=C)CN + N[C]=O; 3.864
C-H: C=CC([CH]N)CC(N)=O + [H]; 4.039
C-H: C=CC([CH]C(N)=O)CN + [H]; 4.177
C-C: [CH]=C + NC[CH]CC(N)=O; 4.284
C-N: C=CC(CN)C[C]=O + [NH2]; 4.345
N-H: C=CC(C[NH])CC(N)=O + [H]; 4.360
C-H: C=[C]C(CN)CC(N)=O + [H]; 4.659
C-H: [CH]=CC(CN)CC(N)=O + [H]; 4.803
N-H: C=CC(CN)CC([NH])=O + [H]; 4.913

### CCCC=NCC(N)=O

C-N: CCCC=[N] + [CH2]C(N)=O; 3.190
C-C: [CH2]C + [CH2]C=NCC(N)=O; 3.374
C-C: [CH2]N=CCCC + N[C]=O; 3.377
C-H: CCCC=N[CH]C(N)=O + [H]; 3.651
C-H: CC[CH]C=NCC(N)=O + [H]; 3.796
C-C: [CH3] + [CH2]CC=NCC(N)=O; 3.894
C-C: [CH2]CC + [CH]=NCC(N)=O; 3.983
C-H: CCC[C]=NCC(N)=O + [H]; 4.238
C-H: C[CH]CC=NCC(N)=O + [H]; 4.292
C-H: [CH2]CCC=NCC(N)=O + [H]; 4.408
C-N: CCCC=NC[C]=O + [NH2]; 4.423
N-H: CCCC=NCC([NH])=O + [H]; 5.027

### N#CCC(N)CCO

C-C: [CH2]C#N + N[CH]CCO; 3.416
C-C: N#CC[CH]N + [CH2]CO; 3.717
C-N: N#CC[CH]CCO + [NH2]; 3.844
C-C: [CH2]C(N)CC#N + [CH2]O; 3.875
C-H: N#CCC(N)C[CH]O + [H]; 4.052
C-H: N#C[CH]C(N)CCO + [H]; 4.072
C-H: N#CC[C](N)CCO + [H]; 4.101
C-O: [CH2]CC(N)CC#N + [OH]; 4.164
C-H: N#CCC(N)[CH]CO + [H]; 4.395
N-H: N#CCC([NH])CCO + [H]; 4.471
O-H: N#CCC(N)CC[O] + [H]; 4.670
C-C: [C]#N + [CH2]C(N)CCO; 5.286

### CC(C)(C)c1nnns1

C-C: [CH3] + C[C](C)c1nnns1; 3.262
C-H: [CH2]C(C)(C)c1nnns1 + [H]; 4.459
C-C: C[C](C)C + [c]1nnns1; 4.613

### O=CC(=O)Br

C-Br: O=[C]C=O + [Br]; 2.794
C-H: O=[C]C(=O)Br + [H]; 3.841

### Sc1nnco1

S-H: [S]c1nnco1 + [H]; 3.601
C-S: [SH] + [c]1nnco1; 4.149
C-H: Sc1nn[c]o1 + [H]; 5.258